Interaction energies, computed (gas phase, molecules kept rigid in the shapes that they have in contact, zero with the same shapes far apart, machine-learned potential, ±0.1 kcal/mol):

Clc1ccccc1 (chlorobenzene) and Oc1ccccn1 (2-hydroxypyridine), Cl···C:

{"distance_angstrom": 3.24, "interaction_energy_kcal_per_mol": -2.2}
{"distance_angstrom": 3.44, "interaction_energy_kcal_per_mol": -4.1}
{"distance_angstrom": 3.64, "interaction_energy_kcal_per_mol": -4.6}
{"distance_angstrom": 3.84, "interaction_energy_kcal_per_mol": -4.4}
{"distance_angstrom": 4.04, "interaction_energy_kcal_per_mol": -3.8}
{"distance_angstrom": 4.34, "interaction_energy_kcal_per_mol": -3.0}
{"distance_angstrom": 4.64, "interaction_energy_kcal_per_mol": -2.2}
{"distance_angstrom": 5.14, "interaction_energy_kcal_per_mol": -1.3}
{"distance_angstrom": 5.64, "interaction_energy_kcal_per_mol": -0.8}
{"distance_angstrom": 6.64, "interaction_energy_kcal_per_mol": -0.4}
{"distance_angstrom": 7.64, "interaction_energy_kcal_per_mol": -0.2}
{"distance_angstrom": 9.64, "interaction_energy_kcal_per_mol": -0.1}

CC(=O)O (acetic acid) and CC(C)=O (acetone), H···O:

{"distance_angstrom": 1.38, "interaction_energy_kcal_per_mol": -2.6}
{"distance_angstrom": 1.58, "interaction_energy_kcal_per_mol": -9.0}
{"distance_angstrom": 1.78, "interaction_energy_kcal_per_mol": -10.3}
{"distance_angstrom": 1.98, "interaction_energy_kcal_per_mol": -9.6}
{"distance_angstrom": 2.18, "interaction_energy_kcal_per_mol": -8.3}
{"distance_angstrom": 2.48, "interaction_energy_kcal_per_mol": -6.2}
{"distance_angstrom": 2.78, "interaction_energy_kcal_per_mol": -4.6}
{"distance_angstrom": 3.28, "interaction_energy_kcal_per_mol": -2.7}
{"distance_angstrom": 3.78, "interaction_energy_kcal_per_mol": -1.7}
{"distance_angstrom": 4.78, "interaction_energy_kcal_per_mol": -0.8}
{"distance_angstrom": 5.78, "interaction_energy_kcal_per_mol": -0.4}
{"distance_angstrom": 7.78, "interaction_energy_kcal_per_mol": -0.2}

FC/C=C/S and CCl (chloromethane), S···Cl:

{"distance_angstrom": 3.53, "interaction_energy_kcal_per_mol": -2.5}
{"distance_angstrom": 3.73, "interaction_energy_kcal_per_mol": -3.8}
{"distance_angstrom": 3.93, "interaction_energy_kcal_per_mol": -4.1}
{"distance_angstrom": 4.13, "interaction_energy_kcal_per_mol": -3.9}
{"distance_angstrom": 4.33, "interaction_energy_kcal_per_mol": -3.5}
{"distance_angstrom": 4.63, "interaction_energy_kcal_per_mol": -2.8}
{"distance_angstrom": 4.93, "interaction_energy_kcal_per_mol": -2.1}
{"distance_angstrom": 5.43, "interaction_energy_kcal_per_mol": -1.3}
{"distance_angstrom": 5.93, "interaction_energy_kcal_per_mol": -0.8}
{"distance_angstrom": 6.93, "interaction_energy_kcal_per_mol": -0.3}
{"distance_angstrom": 7.93, "interaction_energy_kcal_per_mol": -0.2}
{"distance_angstrom": 9.93, "interaction_energy_kcal_per_mol": 0.0}

O[C@@H](Cl)CCCl and Cc1ccccc1 (toluene), Cl···C:

{"distance_angstrom": 3.20, "interaction_energy_kcal_per_mol": -4.2}
{"distance_angstrom": 3.40, "interaction_energy_kcal_per_mol": -6.9}
{"distance_angstrom": 3.60, "interaction_energy_kcal_per_mol": -7.5}
{"distance_angstrom": 3.80, "interaction_energy_kcal_per_mol": -7.2}
{"distance_angstrom": 4.00, "interaction_energy_kcal_per_mol": -6.4}
{"distance_angstrom": 4.30, "interaction_energy_kcal_per_mol": -5.0}
{"distance_angstrom": 4.60, "interaction_energy_kcal_per_mol": -3.8}
{"distance_angstrom": 5.10, "interaction_energy_kcal_per_mol": -2.4}
{"distance_angstrom": 5.60, "interaction_energy_kcal_per_mol": -1.5}
{"distance_angstrom": 6.60, "interaction_energy_kcal_per_mol": -0.6}
{"distance_angstrom": 7.60, "interaction_energy_kcal_per_mol": -0.3}
{"distance_angstrom": 9.60, "interaction_energy_kcal_per_mol": -0.1}

C=CCC=C and CSC (dimethyl sulfide), C···S:

{"distance_angstrom": 3.46, "interaction_energy_kcal_per_mol": -1.6}
{"distance_angstrom": 3.66, "interaction_energy_kcal_per_mol": -2.8}
{"distance_angstrom": 3.86, "interaction_energy_kcal_per_mol": -3.1}
{"distance_angstrom": 4.06, "interaction_energy_kcal_per_mol": -2.9}
{"distance_angstrom": 4.26, "interaction_energy_kcal_per_mol": -2.6}
{"distance_angstrom": 4.56, "interaction_energy_kcal_per_mol": -2.0}
{"distance_angstrom": 4.86, "interaction_energy_kcal_per_mol": -1.5}
{"distance_angstrom": 5.36, "interaction_energy_kcal_per_mol": -0.9}
{"distance_angstrom": 5.86, "interaction_energy_kcal_per_mol": -0.5}
{"distance_angstrom": 6.86, "interaction_energy_kcal_per_mol": -0.2}
{"distance_angstrom": 7.86, "interaction_energy_kcal_per_mol": -0.1}
{"distance_angstrom": 9.86, "interaction_energy_kcal_per_mol": 0.0}

FCC(F)(F)F and CN (methylamine), C···N:

{"distance_angstrom": 2.96, "interaction_energy_kcal_per_mol": -2.3}
{"distance_angstrom": 3.16, "interaction_energy_kcal_per_mol": -4.3}
{"distance_angstrom": 3.36, "interaction_energy_kcal_per_mol": -4.7}
{"distance_angstrom": 3.56, "interaction_energy_kcal_per_mol": -4.5}
{"distance_angstrom": 3.76, "interaction_energy_kcal_per_mol": -4.0}
{"distance_angstrom": 4.06, "interaction_energy_kcal_per_mol": -3.1}
{"distance_angstrom": 4.36, "interaction_energy_kcal_per_mol": -2.3}
{"distance_angstrom": 4.86, "interaction_energy_kcal_per_mol": -1.5}
{"distance_angstrom": 5.36, "interaction_energy_kcal_per_mol": -0.9}
{"distance_angstrom": 6.36, "interaction_energy_kcal_per_mol": -0.4}
{"distance_angstrom": 7.36, "interaction_energy_kcal_per_mol": -0.2}
{"distance_angstrom": 9.36, "interaction_energy_kcal_per_mol": -0.1}